Computed reaction thermochemistry (gas phase, 298.15 K, machine-learned potential, ±0.6 kcal/mol)

reaction: type; ΔH (kcal/mol); Gibbs energy of reaction (kcal/mol); log10 K
N#Cc1ccc(N)nc1 + water (O) -> NC(=O)c1ccc(N)nc1: addition of water to the C≡N bond; -17.8; -6.6; 4.8
N#Cc1ccc(N)nc1 + methane (C) -> hydrogen cyanide (C#N) + Cc1ccc(N)nc1: exchange of groups with methane; 9.8; 8.9; -6.5
N#Cc1ccc(N)nc1 + nitric acid (O[N+](=O)[O-]) -> N#Cc1ccc(N)nc1[N+](=O)[O-] + water (O): nitration of the aromatic ring with nitric acid; -23.2; -22.0; 16.1
N#Cc1ccc(N)nc1 + nitric acid (O[N+](=O)[O-]) -> N#Cc1cnc(N)c([N+](=O)[O-])c1 + water (O): nitration of the aromatic ring with nitric acid; -29.0; -27.5; 20.1
N#Cc1ccc(N)nc1 + chlorine (ClCl) -> N#Cc1ccc(N)nc1Cl + hydrogen chloride (Cl): chlorination of the aromatic ring; -29.1; -28.6; 21.0
N#Cc1ccc(N)nc1 + chlorine (ClCl) -> N#Cc1cnc(N)cc1Cl + hydrogen chloride (Cl): chlorination of the aromatic ring; -27.6; -27.1; 19.9